Calculated geometry (gas phase, Å, at the energy minimum)

25
C9H8Cl2N2O4
C 0.45 -2.05 1.93
C -0.89 1.23 -0.86
C 1.08 -1.64 -2.10
N 1.27 -3.68 -1.21
H -1.63 1.03 -0.08
H -0.02 2.88 -1.90
C 0.31 -0.71 1.41
O 0.41 0.86 -0.38
H -1.94 4.22 1.07
O -1.61 3.33 0.92
C 0.95 -2.82 -0.26
Cl -0.10 0.55 2.52
H 0.87 -4.10 1.51
O 0.26 -2.28 3.25
H 0.26 3.17 0.44
H -1.76 3.02 -1.63
H 0.06 -1.44 3.68
O 1.35 -2.91 -2.38
C 0.49 -0.41 0.09
C 0.82 -1.49 -0.77
H -1.14 0.64 -1.75
C 0.76 -3.10 1.12
Cl 1.13 -0.55 -3.38
C -0.83 2.70 -1.18
N -0.55 3.55 -0.03
SMILES: ONCCOc1c(Cl)c(O)cc2noc(Cl)c12

25
C8H12FNO2S
C -0.62 -0.90 -1.94
C 0.05 0.45 3.57
N -0.16 1.89 3.66
H -2.53 -0.57 -2.97
H 0.97 0.46 1.63
H 0.41 -1.14 2.16
C -0.14 -0.69 -0.60
S -2.60 0.06 -0.61
H -0.38 -1.73 -3.89
H 0.95 0.20 4.14
C 0.24 -1.41 -3.05
H 0.80 -2.29 -2.71
O 0.96 2.52 2.99
O -1.07 0.15 1.52
C 1.24 -0.39 -3.54
H 1.28 3.12 3.66
F 0.57 0.67 -4.14
H 1.90 -0.82 -4.29
C 0.19 -0.07 2.16
H 0.87 -0.93 -0.28
C -1.10 -0.18 0.21
H 1.83 0.02 -2.72
H -0.94 2.12 3.05
H -0.80 -0.01 4.06
C -1.92 -0.53 -2.08
SMILES: ONCCOc1cc(CCF)cs1

20
C5H10F2N2O
C 1.48 0.33 -0.11
H -3.19 0.40 2.02
C 1.48 -0.16 -1.55
O -2.62 0.46 1.25
H -1.63 2.12 1.06
N 0.05 0.47 0.11
F 2.70 -0.65 -1.96
H 1.99 1.28 0.02
C -0.30 0.69 1.50
H -0.32 -0.24 2.08
H -1.54 -0.37 -1.01
H -0.00 -1.49 -2.50
H 1.95 -0.43 0.52
H 0.45 1.36 1.93
C 0.40 -1.23 -1.52
F 0.96 -2.39 -1.00
C -0.62 -0.68 -0.53
N -1.58 1.35 1.71
H 1.18 0.64 -2.22
H -0.86 -1.47 0.19
SMILES: ONCN1C[C@H](F)[C@H](F)C1